**Computed bonds broken and formed (gas phase, 298.15 K, bond dissociation enthalpies in kcal/mol, machine-learned potential, ±0.6 kcal/mol)**

COc1nc([N+](=O)[O-])co1 + [H][H] (hydrogen) -> C (methane) + O=[N+]([O-])c1coc(O)n1
Broken: C-O in COc1nc([N+](=O)[O-])co1 61.0, H-H in [H][H] (hydrogen) 104.1
Formed: C-H in C (methane) 104.7, O-H in O=[N+]([O-])c1coc(O)n1 82.0
ΔH = 165.1 - 186.7 = -21.6 kcal/mol

CS(=O)(=O)c1coc(CO)n1 + OO (hydrogen peroxide) -> CS(=O)(=O)c1coc(O)n1 + OCO
Broken: C-C in CS(=O)(=O)c1coc(CO)n1 109.2, O-O in OO (hydrogen peroxide) 50.1
Formed: C-O in CS(=O)(=O)c1coc(O)n1 122.9, C-O in OCO 98.7
ΔH = 159.3 - 221.6 = -62.3 kcal/mol

CS(=O)(=O)c1coc(S(C)(=O)=O)n1 + ClCl (chlorine) -> Cl (hydrogen chloride) + CS(=O)(=O)c1nc(S(C)(=O)=O)c(Cl)o1
Broken: H-C in CS(=O)(=O)c1coc(S(C)(=O)=O)n1 124.3, Cl-Cl in ClCl (chlorine) 57.8
Formed: H-Cl in Cl (hydrogen chloride) 103.0, C-Cl in CS(=O)(=O)c1nc(S(C)(=O)=O)c(Cl)o1 101.8
ΔH = 182.1 - 204.8 = -22.7 kcal/mol